Computed forces (±0.009 eV/Å), one bond to hydrogen stretched or pressed. Atoms in the order of the SMILES, hydrogens last

| molecule | bond | relaxed length (Å) | length (Å) | force on H, away from its neighbour (eV/Å) | energy above the relaxed shape (eV) |
| --- | --- | --- | --- | --- | --- |
| C=C[C@H]1COC(=O)[C@@H]1[C@H]1CO1 | C4–H17 | 1.08 | 1.41 | -4.55 | 1.00 |